Bond lengths and angles of NCc1cccc(Br)c1, computed (gas phase, atoms numbered as in the SMILES, hydrogens last):

bond: length (Å)
- N1-C2: 1.459
- C2-C3: 1.509
- C3:C4: 1.393
- C4:C5: 1.390
- C5:C6: 1.390
- C6:C7: 1.389
- C7-Br8: 1.892
- C7:C9: 1.387
- C9:C3: 1.395

angle: value (degrees)
- N1-C2-C3: 111.4
- C2-C3-C4: 120.3
- C2-C3-C9: 120.4
- C4-C3-C9: 119.3
- C3-C4-C5: 120.7
- C4-C5-C6: 120.4
- C5-C6-C7: 118.4
- C6-C7-Br8: 119.0
- C6-C7-C9: 121.9
- Br8-C7-C9: 119.1
- C7-C9-C3: 119.3